Electron affinities of radicals (calculated, gas phase, 298.15 K, ±2 kJ/mol):

| radical | anion | electron affinity (kJ/mol) |
| --- | --- | --- |
| C#Cc1c[nH]c([O])n1 | C#Cc1c[nH]c([O-])n1 | 228 |
| C#CC1=C[N]C(O)=N1 | C#Cc1c[n-]c(O)n1 | 253 |
| C#Cc1c[nH]c([S])n1 | C#Cc1c[nH]c([S-])n1 | 253 |
| C#CC1=C[N]C(SC)=N1 | C#Cc1c[n-]c(SC)n1 | 260 |
| C#Cc1c[nH]c(C[O])n1 | C#Cc1c[nH]c(C[O-])n1 | 265 |
| [C]#Cc1c[nH]c(O)n1 | [C-]#Cc1c[nH]c(O)n1 | 270 |
| C#CC1=C[N]C(S)=N1 | C#Cc1c[n-]c(S)n1 | 273 |
| [C]#Cc1c[nH]c(SC)n1 | [C-]#Cc1c[nH]c(SC)n1 | 274 |
| C#CC1=NC(c2ccccc2)=C[N]1 | C#Cc1nc(-c2ccccc2)c[n-]1 | 281 |
| [C]#Cc1c[nH]c(CO)n1 | [C-]#Cc1c[nH]c(CO)n1 | 284 |
| [C]#Cc1c[nH]c(S)n1 | [C-]#Cc1c[nH]c(S)n1 | 285 |
| [C]#Cc1c[nH]c(F)n1 | [C-]#Cc1c[nH]c(F)n1 | 292 |
| C#CC1=C[N]C(F)=N1 | C#Cc1c[n-]c(F)n1 | 294 |
| C#CC1=C[N]C(CO)=N1 | C#Cc1c[n-]c(CO)n1 | 297 |
| [C]#Cc1nc(-c2ccccc2)c[nH]1 | [C-]#Cc1nc(-c2ccccc2)c[nH]1 | 321 |
| C#Cc1nc(C([O])=O)c[nH]1 | C#Cc1nc(C(=O)[O-])c[nH]1 | 337 |
| C#CC1=NC(C#N)=C[N]1 | C#Cc1nc(C#N)c[n-]1 | 358 |
| C#CC1=NC(C(=O)O)=C[N]1 | C#Cc1nc(C(=O)O)c[n-]1 | 359 |
| [C]#Cc1nc(C#N)c[nH]1 | [C-]#Cc1nc(C#N)c[nH]1 | 373 |
| [C]#Cc1nc(C(=O)O)c[nH]1 | [C-]#Cc1nc(C(=O)O)c[nH]1 | 376 |